## Computed proton affinities of CC(C)(C)c1cc(N)cc(S(C)(=O)=O)c1 (gas phase, 298.15 K, ±0.03 eV)

ion formed,atom,proton affinity (eV)
CC(C)(C)c1cc([NH3+])cc(S(C)(=O)=O)c1,N,8.957
CC(C)(C)c1cc(N)cc(S(C)(=O)=[OH+])c1,O,8.829